Conformers, computed (gas phase, atoms numbered as in the SMILES, hydrogens last, ±0.004 eV)

CC(=O)[C@H]1CC[C@@H](C#N)C[C@H]1C(N)=O:

conformer	shape	relative energy (eV)
1	C1-C2-C4-C5 93°; C10-C11-C12-N13 -33°; C11-C12-N13-H27 17°; C2 on C4 axial; C8 on C7 equatorial; C12 on C11 equatorial	0.000
2	C1-C2-C4-C5 81°; C10-C11-C12-N13 26°; C11-C12-N13-H27 24°; C2 on C4 axial; C8 on C7 equatorial; C12 on C11 equatorial	0.029
3	C1-C2-C4-C5 -178°; C10-C11-C12-N13 -169°; C11-C12-N13-H27 16°; C2 on C4 axial; C8 on C7 equatorial; C12 on C11 equatorial	0.126
4	C1-C2-C4-C5 44°; C10-C11-C12-N13 -159°; C11-C12-N13-H27 -8°; hydrogen bond N13-H···O3 2.02 Å	0.174

CC(=O)[C@H]1CC[C@@H](C#N)C[C@@H]1C(N)=O:

conformer	shape	relative energy (eV)
1	C1-C2-C4-C5 83°; C10-C11-C12-N13 126°; C11-C12-N13-H27 171°; C2 on C4 equatorial; C8 on C7 axial; C12 on C11 equatorial	0.000
2	C1-C2-C4-C5 -48°; C10-C11-C12-N13 -112°; C11-C12-N13-H27 -25°; C2 on C4 equatorial; C8 on C7 axial; C12 on C11 equatorial; hydrogen bond N13-H···O3 2.05 Å	0.125
3	C1-C2-C4-C5 56°; C10-C11-C12-N13 152°; C11-C12-N13-H27 174°; hydrogen bond N13-H···O3 2.16 Å	0.213
4	C1-C2-C4-C5 76°; C10-C11-C12-N13 156°; C11-C12-N13-H27 -2°; hydrogen bond N13-H···O3 2.28 Å	0.219

CC(=O)[C@H]1CC[C@H](C(=O)O)C[C@@H]1N(C)C:

conformer	shape	relative energy (eV)
1	C1-C2-C4-C5 128°; C6-C7-C8-O9 -110°; C7-C8-O10-H25 -179°; C11-C12-N13-C14 -48°; C2 on C4 equatorial; C8 on C7 equatorial; N13 on C12 equatorial	0.000
2	C1-C2-C4-C5 127°; C6-C7-C8-O9 -20°; C7-C8-O10-H25 178°; C11-C12-N13-C14 78°; C2 on C4 equatorial; C8 on C7 equatorial; N13 on C12 equatorial	0.003
3	C1-C2-C4-C5 -74°; C6-C7-C8-O9 -109°; C7-C8-O10-H25 -178°; C11-C12-N13-C14 -58°; C2 on C4 equatorial; C8 on C7 equatorial; N13 on C12 equatorial	0.019
4	C1-C2-C4-C5 -73°; C6-C7-C8-O9 -18°; C7-C8-O10-H25 178°; C11-C12-N13-C14 -59°; C2 on C4 equatorial; C8 on C7 equatorial; N13 on C12 equatorial	0.020
5	C1-C2-C4-C5 128°; C6-C7-C8-O9 124°; C7-C8-O10-H25 -180°; C11-C12-N13-C14 -49°; C2 on C4 equatorial; C8 on C7 equatorial; N13 on C12 equatorial	0.036

CC(=O)[C@H]1CC[C@@H](C(=O)O)C[C@H]1N(C)C:

conformer	shape	relative energy (eV)
1	C1-C2-C4-C5 127°; C6-C7-C8-O9 2°; C7-C8-O10-H25 180°; C11-C12-N13-C14 -39°; C2 on C4 axial; C8 on C7 equatorial; N13 on C12 equatorial	0.000
2	C1-C2-C4-C5 105°; C6-C7-C8-O9 117°; C7-C8-O10-H25 179°; C11-C12-N13-C14 65°; C2 on C4 axial; C8 on C7 equatorial; N13 on C12 equatorial	0.038
3	C1-C2-C4-C5 -90°; C6-C7-C8-O9 22°; C7-C8-O10-H25 -178°; C11-C12-N13-C14 -55°; C2 on C4 axial; C8 on C7 equatorial; N13 on C12 equatorial	0.058